Reaction enthalpies from bond strengths, calculated (isolated molecules, 298.15 K, bond dissociation enthalpies in kcal/mol, ±0.5 kcal/mol):

C=CCC(=O)C1CC1 + ClCl (chlorine) -> C=CCC(=O)C1(Cl)CC1 + Cl (hydrogen chloride); broken C-H in C=CCC(=O)C1CC1 105.6, Cl-Cl in ClCl (chlorine) 57.8; formed C-Cl in C=CCC(=O)C1(Cl)CC1 87.2, H-Cl in Cl (hydrogen chloride) 103.0; ΔH 163.4 - 190.2 = -26.8 kcal/mol